Isomers, calculated (gas phase, 298.15 K, ±1 kJ/mol):

**C8H13NO3S**

| isomer | ΔH relative to the lowest isomer listed (kJ/mol) |
| --- | --- |
| CC(=O)N/C(=C\S(C)(=O)=O)C1CC1 | 0 |
| CC(=O)N/C(=C/S(C)(=O)=O)C1CC1 | 18 |

**C6H9NO6S**

| isomer | ΔH relative to the lowest isomer listed (kJ/mol) |
| --- | --- |
| CC(=O)O/C=N/OC(=O)CS(C)(=O)=O | 11 |
| CC(=O)O/C=N\OC(=O)CS(C)(=O)=O | 0 |